Computed conformers of CC(C)CC(=O)[C@H](O)C1CC1 (gas phase, atoms numbered as in the SMILES, hydrogens last, ±0.4 kJ/mol)

conformer	shape	energy above the lowest (kJ/mol)
1	C1-C2-C4-C5 -67°; C2-C4-C5-O6 -21°; C4-C5-C7-O8 178°; C5-C7-O8-H22 1°; C5-C7-C9-C10 148°; hydrogen bond O8-H···O6 1.96 Å	0.0
2	C1-C2-C4-C5 -170°; C2-C4-C5-O6 37°; C4-C5-C7-O8 -170°; C5-C7-O8-H22 -7°; C5-C7-C9-C10 146°; hydrogen bond O8-H···O6 1.97 Å	0.1
3	C1-C2-C4-C5 59°; C2-C4-C5-O6 -126°; C4-C5-C7-O8 179°; C5-C7-O8-H22 1°; C5-C7-C9-C10 77°; hydrogen bond O8-H···O6 1.95 Å	2.2
4	C1-C2-C4-C5 -170°; C2-C4-C5-O6 21°; C4-C5-C7-O8 -169°; C5-C7-O8-H22 -8°; C5-C7-C9-C10 -164°; hydrogen bond O8-H···O6 1.98 Å	2.6
5	C1-C2-C4-C5 -179°; C2-C4-C5-O6 -111°; C4-C5-C7-O8 -176°; C5-C7-O8-H22 -2°; C5-C7-C9-C10 -92°; hydrogen bond O8-H···O6 1.96 Å	3.7